Reaction enthalpies from bond strengths, calculated (isolated molecules, 298.15 K, bond dissociation enthalpies in kJ/mol, machine-learned potential, ±2 kJ/mol):

C#CCCN(C)C(C)=O + methane (C) → CC(=O)N(C)C + ethylacetylene (C#CCC); broken N-C in C#CCCN(C)C(C)=O 380, C-H in methane (C) 438; formed N-C in CC(=O)N(C)C 369, C-H in ethylacetylene (C#CCC) 428; ΔH 818 - 797 = 21 kJ/mol

C#CCN(C)C(=O)CC + methane (C) → propyne (C#CC) + CCC(=O)N(C)C; broken C-C in C#CCN(C)C(=O)CC 480, C-H in methane (C) 438; formed C-C in propyne (C#CC) 528, C-H in CCC(=O)N(C)C 383; ΔH 918 - 911 = 7 kJ/mol